Enthalpies of homolysis, calculated (isolated molecules, 298.15 K, machine-learned potential, ±0.02 eV)

CC(=O)CCNC(C)=O:

{"bond": "N-H", "radicals_formed": "CC(=O)CC[N]C(C)=O + hydrogen atom ([H])", "enthalpy_of_homolysis_ev": 4.757}
{"bond": "C-N", "radicals_formed": "CC(=O)CC[NH] + acetyl radical (C[C]=O)", "enthalpy_of_homolysis_ev": 4.272}
{"bond": "C-H", "radicals_formed": "[CH2]C(=O)NCCC(C)=O + hydrogen atom ([H])", "enthalpy_of_homolysis_ev": 4.267}
{"bond": "C-N", "radicals_formed": "[CH2]CC(C)=O + CC([NH])=O", "enthalpy_of_homolysis_ev": 4.255}
{"bond": "C-H", "radicals_formed": "[CH2]C(=O)CCNC(C)=O + hydrogen atom ([H])", "enthalpy_of_homolysis_ev": 4.180}
{"bond": "C-H", "radicals_formed": "CC(=O)[CH]CNC(C)=O + hydrogen atom ([H])", "enthalpy_of_homolysis_ev": 4.096}
{"bond": "C-H", "radicals_formed": "CC(=O)C[CH]NC(C)=O + hydrogen atom ([H])", "enthalpy_of_homolysis_ev": 4.066}
{"bond": "C-C", "radicals_formed": "CC(=O)CCN[C]=O + methyl radical ([CH3])", "enthalpy_of_homolysis_ev": 3.844}
{"bond": "C-C", "radicals_formed": "acetyl radical (C[C]=O) + [CH2]CNC(C)=O", "enthalpy_of_homolysis_ev": 3.764}
{"bond": "C-C", "radicals_formed": "methyl radical ([CH3]) + CC(=O)NCC[C]=O", "enthalpy_of_homolysis_ev": 3.713}
{"bond": "C-C", "radicals_formed": "[CH2]C(C)=O + [CH2]NC(C)=O", "enthalpy_of_homolysis_ev": 3.488}

CC(=O)CNC(=O)CBr:

{"bond": "N-H", "radicals_formed": "CC(=O)C[N]C(=O)CBr + hydrogen atom ([H])", "enthalpy_of_homolysis_ev": 4.833}
{"bond": "C-N", "radicals_formed": "CC(=O)C[NH] + O=[C]CBr", "enthalpy_of_homolysis_ev": 4.265}
{"bond": "C-H", "radicals_formed": "[CH2]C(=O)CNC(=O)CBr + hydrogen atom ([H])", "enthalpy_of_homolysis_ev": 4.178}
{"bond": "C-H", "radicals_formed": "CC(=O)CNC(=O)[CH]Br + hydrogen atom ([H])", "enthalpy_of_homolysis_ev": 4.080}
{"bond": "C-N", "radicals_formed": "[CH2]C(C)=O + [NH]C(=O)CBr", "enthalpy_of_homolysis_ev": 4.060}
{"bond": "C-C", "radicals_formed": "methyl radical ([CH3]) + O=[C]CNC(=O)CBr", "enthalpy_of_homolysis_ev": 3.807}
{"bond": "C-C", "radicals_formed": "CC(=O)CN[C]=O + [CH2]Br", "enthalpy_of_homolysis_ev": 3.769}
{"bond": "C-H", "radicals_formed": "CC(=O)[CH]NC(=O)CBr + hydrogen atom ([H])", "enthalpy_of_homolysis_ev": 3.583}
{"bond": "C-C", "radicals_formed": "acetyl radical (C[C]=O) + [CH2]NC(=O)CBr", "enthalpy_of_homolysis_ev": 3.387}
{"bond": "C-Br", "radicals_formed": "[CH2]C(=O)NCC(C)=O + bromine atom ([Br])", "enthalpy_of_homolysis_ev": 2.853}

CC(=O)CNC(=O)CC(=O)O:

{"bond": "O-H", "radicals_formed": "CC(=O)CNC(=O)CC([O])=O + hydrogen atom ([H])", "enthalpy_of_homolysis_ev": 4.867}
{"bond": "N-H", "radicals_formed": "CC(=O)C[N]C(=O)CC(=O)O + hydrogen atom ([H])", "enthalpy_of_homolysis_ev": 4.830}
{"bond": "C-O", "radicals_formed": "CC(=O)CNC(=O)C[C]=O + hydroxyl radical ([OH])", "enthalpy_of_homolysis_ev": 4.819}
{"bond": "C-N", "radicals_formed": "CC(=O)C[NH] + O=[C]CC(=O)O", "enthalpy_of_homolysis_ev": 4.393}
{"bond": "C-H", "radicals_formed": "[CH2]C(=O)CNC(=O)CC(=O)O + hydrogen atom ([H])", "enthalpy_of_homolysis_ev": 4.266}
{"bond": "C-N", "radicals_formed": "[CH2]C(C)=O + [NH]C(=O)CC(=O)O", "enthalpy_of_homolysis_ev": 4.089}
{"bond": "C-H", "radicals_formed": "CC(=O)CNC(=O)[CH]C(=O)O + hydrogen atom ([H])", "enthalpy_of_homolysis_ev": 4.025}
{"bond": "C-C", "radicals_formed": "[CH2]C(=O)NCC(C)=O + O=[C]O", "enthalpy_of_homolysis_ev": 3.880}
{"bond": "C-C", "radicals_formed": "methyl radical ([CH3]) + O=[C]CNC(=O)CC(=O)O", "enthalpy_of_homolysis_ev": 3.780}
{"bond": "C-C", "radicals_formed": "CC(=O)CN[C]=O + [CH2]C(=O)O", "enthalpy_of_homolysis_ev": 3.686}
{"bond": "C-H", "radicals_formed": "CC(=O)[CH]NC(=O)CC(=O)O + hydrogen atom ([H])", "enthalpy_of_homolysis_ev": 3.641}
{"bond": "C-C", "radicals_formed": "acetyl radical (C[C]=O) + [CH2]NC(=O)CC(=O)O", "enthalpy_of_homolysis_ev": 3.444}

CC(=O)CNC(=O)CC(C)(C)C:

{"bond": "N-H", "radicals_formed": "CC(=O)C[N]C(=O)CC(C)(C)C + hydrogen atom ([H])", "enthalpy_of_homolysis_ev": 4.757}
{"bond": "C-H", "radicals_formed": "[CH2]C(C)(C)CC(=O)NCC(C)=O + hydrogen atom ([H])", "enthalpy_of_homolysis_ev": 4.444}
{"bond": "C-H", "radicals_formed": "[CH2]C(=O)CNC(=O)CC(C)(C)C + hydrogen atom ([H])", "enthalpy_of_homolysis_ev": 4.237}
{"bond": "C-N", "radicals_formed": "CC(=O)C[NH] + CC(C)(C)C[C]=O", "enthalpy_of_homolysis_ev": 4.216}
{"bond": "C-H", "radicals_formed": "CC(=O)CNC(=O)[CH]C(C)(C)C + hydrogen atom ([H])", "enthalpy_of_homolysis_ev": 4.124}
{"bond": "C-N", "radicals_formed": "[CH2]C(C)=O + CC(C)(C)CC([NH])=O", "enthalpy_of_homolysis_ev": 3.982}
{"bond": "C-C", "radicals_formed": "CC(=O)CN[C]=O + [CH2]C(C)(C)C", "enthalpy_of_homolysis_ev": 3.851}
{"bond": "C-C", "radicals_formed": "methyl radical ([CH3]) + CC(C)(C)CC(=O)NC[C]=O", "enthalpy_of_homolysis_ev": 3.798}
{"bond": "C-C", "radicals_formed": "C[C](C)CC(=O)NCC(C)=O + methyl radical ([CH3])", "enthalpy_of_homolysis_ev": 3.767}
{"bond": "C-C", "radicals_formed": "[CH2]C(=O)NCC(C)=O + tert-butyl radical (C[C](C)C)", "enthalpy_of_homolysis_ev": 3.608}
{"bond": "C-H", "radicals_formed": "CC(=O)[CH]NC(=O)CC(C)(C)C + hydrogen atom ([H])", "enthalpy_of_homolysis_ev": 3.517}
{"bond": "C-C", "radicals_formed": "acetyl radical (C[C]=O) + [CH2]NC(=O)CC(C)(C)C", "enthalpy_of_homolysis_ev": 3.403}

CC(=O)CNC(=O)CC(C)=O:

{"bond": "N-H", "radicals_formed": "CC(=O)C[N]C(=O)CC(C)=O + hydrogen atom ([H])", "enthalpy_of_homolysis_ev": 4.780}
{"bond": "C-N", "radicals_formed": "CC(=O)C[NH] + CC(=O)C[C]=O", "enthalpy_of_homolysis_ev": 4.297}
{"bond": "C-H", "radicals_formed": "[CH2]C(=O)CNC(=O)CC(C)=O + hydrogen atom ([H])", "enthalpy_of_homolysis_ev": 4.186}
{"bond": "C-H", "radicals_formed": "[CH2]C(=O)CC(=O)NCC(C)=O + hydrogen atom ([H])", "enthalpy_of_homolysis_ev": 4.174}
{"bond": "C-N", "radicals_formed": "[CH2]C(C)=O + CC(=O)CC([NH])=O", "enthalpy_of_homolysis_ev": 4.019}
{"bond": "C-H", "radicals_formed": "CC(=O)[CH]C(=O)NCC(C)=O + hydrogen atom ([H])", "enthalpy_of_homolysis_ev": 3.967}
{"bond": "C-C", "radicals_formed": "CC(=O)CNC(=O)C[C]=O + methyl radical ([CH3])", "enthalpy_of_homolysis_ev": 3.717}
{"bond": "C-C", "radicals_formed": "methyl radical ([CH3]) + CC(=O)CC(=O)NC[C]=O", "enthalpy_of_homolysis_ev": 3.714}
{"bond": "C-C", "radicals_formed": "CC(=O)CN[C]=O + [CH2]C(C)=O", "enthalpy_of_homolysis_ev": 3.578}
{"bond": "C-H", "radicals_formed": "CC(=O)[CH]NC(=O)CC(C)=O + hydrogen atom ([H])", "enthalpy_of_homolysis_ev": 3.578}
{"bond": "C-C", "radicals_formed": "[CH2]C(=O)NCC(C)=O + acetyl radical (C[C]=O)", "enthalpy_of_homolysis_ev": 3.454}
{"bond": "C-C", "radicals_formed": "acetyl radical (C[C]=O) + [CH2]NC(=O)CC(C)=O", "enthalpy_of_homolysis_ev": 3.332}

CC(=O)CNC(=O)CC(F)(F)F:

{"bond": "C-F", "radicals_formed": "CC(=O)CNC(=O)C[C](F)F + fluorine atom ([F])", "enthalpy_of_homolysis_ev": 5.489}
{"bond": "N-H", "radicals_formed": "CC(=O)C[N]C(=O)CC(F)(F)F + hydrogen atom ([H])", "enthalpy_of_homolysis_ev": 4.819}
{"bond": "C-H", "radicals_formed": "CC(=O)CNC(=O)[CH]C(F)(F)F + hydrogen atom ([H])", "enthalpy_of_homolysis_ev": 4.374}
{"bond": "C-N", "radicals_formed": "CC(=O)C[NH] + O=[C]CC(F)(F)F", "enthalpy_of_homolysis_ev": 4.302}
{"bond": "C-H", "radicals_formed": "[CH2]C(=O)CNC(=O)CC(F)(F)F + hydrogen atom ([H])", "enthalpy_of_homolysis_ev": 4.179}
{"bond": "C-C", "radicals_formed": "[CH2]C(=O)NCC(C)=O + F[C](F)F", "enthalpy_of_homolysis_ev": 4.110}
{"bond": "C-N", "radicals_formed": "[CH2]C(C)=O + [NH]C(=O)CC(F)(F)F", "enthalpy_of_homolysis_ev": 4.045}
{"bond": "C-C", "radicals_formed": "CC(=O)CN[C]=O + [CH2]C(F)(F)F", "enthalpy_of_homolysis_ev": 3.847}
{"bond": "C-C", "radicals_formed": "methyl radical ([CH3]) + O=[C]CNC(=O)CC(F)(F)F", "enthalpy_of_homolysis_ev": 3.791}
{"bond": "C-H", "radicals_formed": "CC(=O)[CH]NC(=O)CC(F)(F)F + hydrogen atom ([H])", "enthalpy_of_homolysis_ev": 3.589}
{"bond": "C-C", "radicals_formed": "acetyl radical (C[C]=O) + [CH2]NC(=O)CC(F)(F)F", "enthalpy_of_homolysis_ev": 3.410}

CC(=O)CNC(=O)CC(N)=O:

{"bond": "N-H", "radicals_formed": "CC(=O)CNC(=O)CC([NH])=O + hydrogen atom ([H])", "enthalpy_of_homolysis_ev": 4.971}
{"bond": "N-H", "radicals_formed": "CC(=O)C[N]C(=O)CC(N)=O + hydrogen atom ([H])", "enthalpy_of_homolysis_ev": 4.829}
{"bond": "C-N", "radicals_formed": "CC(=O)CNC(=O)C[C]=O + amino radical ([NH2])", "enthalpy_of_homolysis_ev": 4.437}
{"bond": "C-N", "radicals_formed": "CC(=O)C[NH] + NC(=O)C[C]=O", "enthalpy_of_homolysis_ev": 4.367}
{"bond": "C-H", "radicals_formed": "[CH2]C(=O)CNC(=O)CC(N)=O + hydrogen atom ([H])", "enthalpy_of_homolysis_ev": 4.177}
{"bond": "C-N", "radicals_formed": "[CH2]C(C)=O + [NH]C(=O)CC(N)=O", "enthalpy_of_homolysis_ev": 4.079}
{"bond": "C-H", "radicals_formed": "CC(=O)CNC(=O)[CH]C(N)=O + hydrogen atom ([H])", "enthalpy_of_homolysis_ev": 4.029}
{"bond": "C-C", "radicals_formed": "CC(=O)CN[C]=O + [CH2]C(N)=O", "enthalpy_of_homolysis_ev": 3.790}
{"bond": "C-C", "radicals_formed": "methyl radical ([CH3]) + NC(=O)CC(=O)NC[C]=O", "enthalpy_of_homolysis_ev": 3.788}
{"bond": "C-C", "radicals_formed": "[CH2]C(=O)NCC(C)=O + N[C]=O", "enthalpy_of_homolysis_ev": 3.725}
{"bond": "C-H", "radicals_formed": "CC(=O)[CH]NC(=O)CC(N)=O + hydrogen atom ([H])", "enthalpy_of_homolysis_ev": 3.593}
{"bond": "C-C", "radicals_formed": "acetyl radical (C[C]=O) + [CH2]NC(=O)CC(N)=O", "enthalpy_of_homolysis_ev": 3.391}

CC(=O)CNC(=O)CC=O:

{"bond": "N-H", "radicals_formed": "CC(=O)C[N]C(=O)CC=O + hydrogen atom ([H])", "enthalpy_of_homolysis_ev": 4.741}
{"bond": "C-N", "radicals_formed": "CC(=O)C[NH] + O=[C]CC=O", "enthalpy_of_homolysis_ev": 4.301}
{"bond": "C-H", "radicals_formed": "[CH2]C(=O)CNC(=O)CC=O + hydrogen atom ([H])", "enthalpy_of_homolysis_ev": 4.178}
{"bond": "C-N", "radicals_formed": "[CH2]C(C)=O + [NH]C(=O)CC=O", "enthalpy_of_homolysis_ev": 4.020}
{"bond": "C-H", "radicals_formed": "CC(=O)CNC(=O)[CH]C=O + hydrogen atom ([H])", "enthalpy_of_homolysis_ev": 3.901}
{"bond": "C-H", "radicals_formed": "CC(=O)CNC(=O)C[C]=O + hydrogen atom ([H])", "enthalpy_of_homolysis_ev": 3.894}
{"bond": "C-C", "radicals_formed": "methyl radical ([CH3]) + O=[C]CNC(=O)CC=O", "enthalpy_of_homolysis_ev": 3.725}
{"bond": "C-H", "radicals_formed": "CC(=O)[CH]NC(=O)CC=O + hydrogen atom ([H])", "enthalpy_of_homolysis_ev": 3.565}
{"bond": "C-C", "radicals_formed": "CC(=O)CN[C]=O + [CH2]C=O", "enthalpy_of_homolysis_ev": 3.492}
{"bond": "C-C", "radicals_formed": "[CH2]C(=O)NCC(C)=O + formyl radical ([CH]=O)", "enthalpy_of_homolysis_ev": 3.424}
{"bond": "C-C", "radicals_formed": "acetyl radical (C[C]=O) + [CH2]NC(=O)CC=O", "enthalpy_of_homolysis_ev": 3.333}